**Conformers of CC[C@@H]1CC[C@@](N)(C(C)C)[C@@]2(OC)CCC[C@H]2N1 (computed, isolated molecules, atoms numbered as in the SMILES, hydrogens last, ±0.4 kJ/mol)**

conformer  shape                                                                                                         ΔE (kJ/mol)
1          C1-C2-C3-C4 -170°; C5-C6-N7-H29 -72°; C5-C6-C8-C9 -70°; C6-C11-O12-C13 164°; hydrogen bond N7-H···N18 2.22 Å  0.00
2          C1-C2-C3-C4 -61°; C5-C6-N7-H29 -72°; C5-C6-C8-C9 179°; C6-C11-O12-C13 165°; hydrogen bond N7-H···N18 2.20 Å   6.06
3          C1-C2-C3-C4 -61°; C5-C6-N7-H29 -73°; C5-C6-C8-C9 49°; C6-C11-O12-C13 169°; hydrogen bond N7-H···N18 2.11 Å    7.41
4          C1-C2-C3-C4 65°; C5-C6-N7-H29 -74°; C5-C6-C8-C9 -68°; C6-C11-O12-C13 -79°; hydrogen bond N7-H···N18 2.27 Å    11.15
5          C1-C2-C3-C4 -60°; C5-C6-N7-H29 -91°; C5-C6-C8-C9 -83°; C6-C11-O12-C13 66°                                     12.59